Acidities, calculated (gas phase, 298.15 K, from a machine-learned potential, ±0.02 eV)

CN(CCc1ccccc1)C(=O)C[N+](=O)[O-]:

| ion formed | atom | deprotonation enthalpy (eV) |
| --- | --- | --- |
| CN(CCc1ccccc1)C(=O)[CH-][N+](=O)[O-] | C | 14.621 |

CN(CCl)C(=O)CBr:

| ion formed | atom | deprotonation enthalpy (eV) |
| --- | --- | --- |
| CN(CCl)C(=O)[CH-]Br | C | 15.375 |

CN(CCl)C(=O)CC(=O)O:

| ion formed | atom | deprotonation enthalpy (eV) |
| --- | --- | --- |
| CN(CCl)C(=O)[CH-]C(=O)O | C | 14.341 |
| CN(CCl)C(=O)CC(=O)[O-] | O | 14.378 |

CN(CCl)C(=O)CC(F)(F)F:

| ion formed | atom | deprotonation enthalpy (eV) |
| --- | --- | --- |
| CN(CCl)C(=O)[CH-]C(F)(F)F | C | 15.002 |

CN(CCl)C(=O)CCO:

| ion formed | atom | deprotonation enthalpy (eV) |
| --- | --- | --- |
| CN(CCl)C(=O)[CH-]CO | C | 15.465 |
| CN(CCl)C(=O)CC[O-] | O | 15.758 |

CN(CCl)C(=O)CCl:

| ion formed | atom | deprotonation enthalpy (eV) |
| --- | --- | --- |
| CN(CCl)C(=O)[CH-]Cl | C | 15.388 |

CN(CCl)C(=O)CO:

| ion formed | atom | deprotonation enthalpy (eV) |
| --- | --- | --- |
| CN(CCl)C(=O)C[O-] | O | 15.591 |

CN(CCl)C(=O)Cc1ccccc1:

| ion formed | atom | deprotonation enthalpy (eV) |
| --- | --- | --- |
| CN(CCl)C(=O)[CH-]c1ccccc1 | C | 15.097 |

CN(CF)C(=O)CC(=O)O:

| ion formed | atom | deprotonation enthalpy (eV) |
| --- | --- | --- |
| CN(CF)C(=O)CC(=O)[O-] | O | 14.435 |
| CN(CF)C(=O)[CH-]C(=O)O | C | 14.449 |

CN(CF)C(=O)CC(C)(C)C:

| ion formed | atom | deprotonation enthalpy (eV) |
| --- | --- | --- |
| CN(CF)C(=O)[CH-]C(C)(C)C | C | 15.860 |

CN(CF)C(=O)CC(F)(F)F:

| ion formed | atom | deprotonation enthalpy (eV) |
| --- | --- | --- |
| CN(CF)C(=O)[CH-]C(F)(F)F | C | 15.187 |